A relaxed molecule, calculated positions (Å). Atoms in no particular order

20
C10H8N2
H -0.832 2.441 0.336
N -0.133 -3.320 -4.228
H -0.629 0.582 4.047
C -0.154 -2.499 -3.411
H -1.387 1.626 -1.828
C 0.456 -1.703 -1.173
C -0.182 -1.485 -2.399
H 0.916 -0.891 0.754
N 0.373 0.695 4.078
H 0.968 -2.639 -0.999
C -0.284 1.543 0.603
C 0.286 1.462 1.786
H 1.920 1.666 3.038
C -0.847 -0.282 -2.634
H 0.653 1.141 4.938
C 0.896 1.326 2.939
H -1.338 -0.118 -3.582
C 0.426 -0.725 -0.196
C -0.871 0.693 -1.647
C -0.238 0.486 -0.419

Bonds of each atom but hydrogen, with their lengths:
N2: C4 1.158
C4: N2 1.158, C7 1.433
C6: C7 1.399, H10 1.081, C18 1.383
C7: C4 1.433, C6 1.399, C14 1.395
N9: H3 1.009, H15 1.008, C16 1.403
C11: H1 1.085, C12 1.316, C20 1.471
C12: C11 1.316, C16 1.311
C14: C7 1.395, H17 1.080, C19 1.388
C16: N9 1.403, C12 1.311, H13 1.084
C18: C6 1.383, H8 1.082, C20 1.399
C19: H5 1.081, C14 1.388, C20 1.397
C20: C11 1.471, C18 1.399, C19 1.397

Double bonds: C11=C12, C12=C16
Triple bond: N2#C4
Aromatic bonds: C6:C7, C6:C18, C7:C14, C14:C19, C18:C20, C19:C20

SMILES: N#Cc1ccc(C=C=CN)cc1

Atoms in the order of the SMILES: N2, C4, C7, C14, C19, C20, C11, C12, C16, N9, C18, C6